## Geometry and vibrations (computed, gas phase, Å, at the energy minimum)

### O=C[C@@H](/C=C/c1ccco1)C(=O)O, C9H8O4

Harmonic vibrations (cm^-1): 29, 38, 55, 89, 101, 115, 159, 225, 289, 345, 366, 418, 478, 509, 604, 618, 669, 673, 752, 760, 811, 814, 852, 882, 899, 919, 956, 975, 996, 1033, 1073, 1081, 1108, 1162, 1188, 1227, 1258, 1283, 1303, 1317, 1343, 1394, 1428, 1433, 1529, 1606, 1701, 1779, 1805, 2980, 3118, 3184, 3190, 3259, 3270, 3293, 3760
Zero-point energy: 97.9 kcal/mol
Entropy at 298.15 K (vibrations below 60 cm^-1 counted as 60): 465.9 J/(mol K)
Rotational constants (GHz): 1.496, 0.394, 0.344

21
C9H8O4
O 1.313 3.367 -1.708
C 0.504 2.476 -1.692
C 0.891 1.004 -1.792
C 0.779 0.431 -0.398
C -0.290 -0.215 0.084
C -0.390 -0.714 1.433
C -1.371 -1.416 2.068
C -0.912 -1.637 3.403
C 0.309 -1.054 3.477
O 0.647 -0.486 2.289
C -0.022 0.301 -2.758
O -1.215 0.461 -2.816
O 0.644 -0.545 -3.560
H -0.574 2.658 -1.561
H 1.920 0.942 -2.137
H 1.625 0.628 0.248
H -1.154 -0.402 -0.542
H -2.302 -1.731 1.631
H -1.419 -2.155 4.196
H 1.033 -0.955 4.265
H -0.016 -0.958 -4.132

### CC(C)C[Si@@](CP(C)C)(c1ncncn1)[C@@H](/C=C\CO)CN, C15H29N4OPSi

Harmonic vibrations (cm^-1): 26, 30, 33, 45, 50, 56, 66, 72, 76, 96, 122, 125, 141, 145, 155, 174, 180, 191, 196, 213, 222, 233, 242, 251, 262, 282, 291, 294, 316, 326, 343, 352, 359, 372, 408, 446, 471, 536, 555, 573, 630, 660, 694, 696, 707, 712, 726, 735, 763, 776, 785, 814, 824, 830, 833, 871, 882, 916, 928, 931, 947, 966, 972, 976, 995, 1003, 1007, 1021, 1026, 1043, 1062, 1065, 1077, 1082, 1096, 1107, 1118, 1124, 1175, 1181, 1206, 1215, 1238, 1242, 1252, 1253, 1268, 1274, 1293, 1316, 1331, 1365, 1368, 1375, 1375, 1405, 1408, 1409, 1421, 1422, 1432, 1440, 1448, 1461, 1465, 1474, 1479, 1481, 1494, 1504, 1510, 1514, 1516, 1528, 1551, 1597, 1649, 1682, 2993, 3003, 3005, 3010, 3015, 3021, 3022, 3028, 3032, 3040, 3042, 3064, 3086, 3095, 3100, 3102, 3105, 3110, 3112, 3119, 3121, 3124, 3124, 3164, 3181, 3185, 3495, 3583, 3605
Zero-point energy: 272.2 kcal/mol
Entropy at 298.15 K (vibrations below 60 cm^-1 counted as 60): 744.5 J/(mol K)
Rotational constants (GHz): 0.241, 0.184, 0.172

51
C15H29N4OPSi
C -0.504 -2.102 -3.011
C -1.087 -2.617 -1.701
C -0.176 -3.675 -1.090
C -1.401 -1.479 -0.720
Si -0.115 -0.207 -0.213
C 1.511 -0.938 0.363
P 2.586 0.074 1.469
C 3.238 1.324 0.293
C 4.051 -1.032 1.531
C 0.201 0.906 -1.727
N -0.823 1.700 -2.092
C -0.617 2.433 -3.183
N 0.494 2.446 -3.918
C 1.446 1.630 -3.468
N 1.364 0.843 -2.397
C -0.986 0.846 1.087
C -1.098 0.088 2.380
C -2.241 -0.154 3.035
C -3.594 0.314 2.571
O -3.841 1.667 2.916
C -0.392 2.237 1.336
N -1.238 2.970 2.288
H 0.494 -1.684 -2.857
H -1.131 -1.323 -3.447
H -0.414 -2.909 -3.739
H -2.039 -3.104 -1.932
H -0.574 -4.041 -0.143
H 0.822 -3.276 -0.905
H -0.070 -4.525 -1.763
H -2.216 -0.869 -1.130
H -1.791 -1.898 0.215
H 1.262 -1.838 0.934
H 2.077 -1.259 -0.519
H 4.067 1.845 0.772
H 2.472 2.061 0.054
H 3.581 0.868 -0.636
H 4.388 -1.309 0.530
H 4.864 -0.528 2.053
H 3.803 -1.935 2.086
H -1.425 3.077 -3.504
H 2.372 1.604 -4.027
H -1.986 1.013 0.676
H -0.162 -0.226 2.833
H -2.191 -0.660 3.992
H -3.698 0.165 1.491
H -4.376 -0.269 3.053
H -3.097 2.196 2.584
H 0.641 2.147 1.687
H -0.386 2.793 0.399
H -1.020 3.957 2.262
H -1.042 2.654 3.231

### O=C(O)c1ncccc1Oc1ccccc1, C12H9NO3

Harmonic vibrations (cm^-1): 31, 37, 62, 94, 126, 186, 240, 267, 298, 360, 417, 423, 449, 484, 506, 560, 594, 621, 635, 658, 698, 705, 748, 755, 770, 809, 824, 832, 853, 903, 907, 961, 977, 998, 1004, 1019, 1045, 1078, 1100, 1114, 1146, 1171, 1187, 1211, 1234, 1268, 1302, 1318, 1328, 1354, 1411, 1477, 1492, 1493, 1529, 1620, 1629, 1643, 1654, 1836, 3185, 3192, 3192, 3200, 3206, 3211, 3218, 3219, 3602
Zero-point energy: 118.2 kcal/mol
Entropy at 298.15 K (vibrations below 60 cm^-1 counted as 60): 468.3 J/(mol K)
Rotational constants (GHz): 0.975, 0.403, 0.339

25
C12H9NO3
O 1.713 1.459 -0.864
C 1.518 1.702 0.294
O 1.713 2.913 0.822
C 1.052 0.686 1.307
N 0.994 1.146 2.563
C 0.648 0.323 3.548
C 0.346 -1.015 3.327
C 0.386 -1.498 2.030
C 0.735 -0.640 0.993
O 0.813 -1.158 -0.263
C -0.100 -0.726 -1.208
C 0.252 -0.936 -2.534
C -0.635 -0.568 -3.534
C -1.862 0.009 -3.215
C -2.198 0.209 -1.883
C -1.320 -0.162 -0.867
H 1.518 2.830 1.773
H 0.620 0.748 4.541
H 0.078 -1.657 4.153
H 0.152 -2.526 1.794
H 1.218 -1.363 -2.759
H -0.361 -0.722 -4.568
H -2.546 0.301 -3.998
H -3.148 0.654 -1.624
H -1.588 -0.010 0.169